**Conformers of CN(C)CNc1cccc(F)c1, computed (gas phase, atoms numbered as in the SMILES, hydrogens last, from a machine-learned potential, ±0.4 kJ/mol)**

conformer  shape                                                   ΔE (kJ/mol)
1          C1-N2-C4-N5 62°; N2-C4-N5-C6 63°; C4-N5-C6-C7 -171°     0.0
2          C1-N2-C4-N5 71°; N2-C4-N5-C6 176°; C4-N5-C6-C7 -166°    1.8
3          C1-N2-C4-N5 -61°; N2-C4-N5-C6 -113°; C4-N5-C6-C7 -158°  3.0
4          C1-N2-C4-N5 -64°; N2-C4-N5-C6 83°; C4-N5-C6-C7 -156°    3.3
5          C1-N2-C4-N5 168°; N2-C4-N5-C6 92°; C4-N5-C6-C7 26°      3.7